## Vibrations, calculated (gas phase, harmonic)

### O=C(O)NC(=S)NCCl, C3H5ClN2O2S

Harmonic vibrations (cm^-1): 48, 65, 92, 138, 204, 274, 346, 359, 458, 530, 586, 637, 648, 672, 697, 728, 789, 841, 970, 1025, 1153, 1196, 1208, 1294, 1320, 1347, 1428, 1486, 1571, 1592, 1799, 3121, 3196, 3491, 3625, 3804
Zero-point energy: 255.7 kJ/mol
Entropy at 298.15 K (vibrations below 60 cm^-1 counted as 60): 407.8 J/(mol K)
Rotational constants (GHz): 1.744, 0.683, 0.529

### O=C(O)NC(=S)NCO, C3H6N2O3S

Harmonic vibrations (cm^-1): 67, 90, 129, 163, 199, 262, 352, 367, 500, 529, 547, 617, 638, 652, 676, 686, 789, 835, 997, 1030, 1102, 1113, 1187, 1196, 1314, 1338, 1401, 1434, 1468, 1505, 1569, 1592, 1801, 3065, 3151, 3520, 3625, 3744, 3805
Zero-point energy: 293.4 kJ/mol
Entropy at 298.15 K (vibrations below 60 cm^-1 counted as 60): 396.6 J/(mol K)
Rotational constants (GHz): 2.378, 0.857, 0.657

### O=C(O)NC(=S)Nc1cccs1, C6H6N2O2S2

Harmonic vibrations (cm^-1): 39, 67, 94, 114, 145, 198, 257, 304, 333, 384, 495, 523, 553, 574, 612, 636, 645, 677, 697, 711, 751, 759, 794, 819, 859, 910, 922, 1021, 1073, 1099, 1185, 1190, 1270, 1296, 1343, 1389, 1449, 1483, 1554, 1570, 1639, 1789, 3209, 3227, 3253, 3419, 3625, 3805
Zero-point energy: 327.5 kJ/mol
Entropy at 298.15 K (vibrations below 60 cm^-1 counted as 60): 441.4 J/(mol K)
Rotational constants (GHz): 1.448, 0.431, 0.332

### O=CNC(=S)NCCl, C3H5ClN2OS

Harmonic vibrations (cm^-1): 53, 78, 108, 221, 265, 290, 351, 394, 551, 646, 662, 698, 719, 737, 878, 977, 1031, 1097, 1164, 1213, 1289, 1332, 1383, 1433, 1479, 1558, 1592, 1757, 3039, 3120, 3196, 3470, 3617
Zero-point energy: 241.6 kJ/mol
Entropy at 298.15 K (vibrations below 60 cm^-1 counted as 60): 387.3 J/(mol K)
Rotational constants (GHz): 1.813, 0.987, 0.693

### O=CNC(=S)NS, C2H4N2OS2

Harmonic vibrations (cm^-1): 82, 138, 160, 187, 254, 302, 349, 482, 618, 639, 680, 709, 791, 976, 1004, 1030, 1110, 1204, 1372, 1428, 1534, 1549, 1747, 2547, 3043, 3414, 3624
Zero-point energy: 185.3 kJ/mol
Entropy at 298.15 K (vibrations below 60 cm^-1 counted as 60): 369.4 J/(mol K)
Rotational constants (GHz): 2.348, 1.426, 0.887